Computed bonds broken and formed (gas phase, 298.15 K, bond dissociation enthalpies in kJ/mol, ±1.9 kJ/mol)

NCCCCCCO + chloromethane (CCl) → methane (C) + NCCCC(Cl)CCO: ΔH -25.5 kJ/mol
  broken: H-C in NCCCCCCO 404.5, C-Cl in chloromethane (CCl) 349.7
  formed: H-C in methane (C) 438.0, C-Cl in NCCCC(Cl)CCO 341.7

CCC#CCC + hydrogen ([H][H]) → ethane (CC) + ethylacetylene (C#CCC): ΔH -27.7 kJ/mol
  broken: C-C in CCC#CCC 517.0, H-H in hydrogen ([H][H]) 435.4
  formed: C-H in ethane (CC) 422.8, C-H in ethylacetylene (C#CCC) 557.3